Calculated electron affinities of radicals (isolated molecules, 298.15 K, ±2 kJ/mol):

{"radical": "SC12CC[N]C1NCS2", "anion": "SC12CC[N-]C1NCS2", "electron_affinity_kj_per_mol": 147.5}
{"radical": "[S]C1C2CCC12", "anion": "[S-]C1C2CCC12", "electron_affinity_kj_per_mol": 188.2}
{"radical": "[S]C1CCCCCC1", "anion": "[S-]C1CCCCCC1", "electron_affinity_kj_per_mol": 203.7}
{"radical": "[S]C1CCCCCCC1", "anion": "[S-]C1CCCCCCC1", "electron_affinity_kj_per_mol": 204.1}
{"radical": "[S]C1CCCC2CCC12", "anion": "[S-]C1CCCC2CCC12", "electron_affinity_kj_per_mol": 204.5}
{"radical": "[S]C1CCC2CCSC12", "anion": "[S-]C1CCC2CCSC12", "electron_affinity_kj_per_mol": 213.4}
{"radical": "[S]C1CCCCOC1", "anion": "[S-]C1CCCCOC1", "electron_affinity_kj_per_mol": 218.5}
{"radical": "[S]C12CCNC1NCS2", "anion": "[S-]C12CCNC1NCS2", "electron_affinity_kj_per_mol": 224.3}
{"radical": "[S]C1CC(Cl)CN1", "anion": "[S-]C1CC(Cl)CN1", "electron_affinity_kj_per_mol": 244.4}